## Computed conformers of CNC[C@@H]1C[C@@H](C)[C@H](N)CCC[C@]1(N)Oc1cccc(C#CN)c1 (isolated molecules, atoms numbered as in the SMILES, hydrogens last, machine-learned potential, ±0.1 kcal/mol)

conformer: shape, ΔE (kcal/mol)
- 1: C1-N2-C3-C4 -180°; N2-C3-C4-C5 -169°; C6-C8-N9-H39 175°; C12-C13-N14-H47 -59°; C12-C13-O15-C16 70°; hydrogen bond N14-H···N2 2.08 Å, 0.00
- 2: C1-N2-C3-C4 -180°; N2-C3-C4-C5 -169°; C6-C8-N9-H39 57°; C12-C13-N14-H47 178°; C12-C13-O15-C16 70°; hydrogen bond N14-H···N2 2.09 Å, 0.27
- 3: C1-N2-C3-C4 163°; N2-C3-C4-C5 175°; C6-C8-N9-H39 61°; C12-C13-N14-H47 175°; C12-C13-O15-C16 57°; hydrogen bond N14-H···N2 2.18 Å, 1.59
- 4: C1-N2-C3-C4 180°; N2-C3-C4-C5 -66°; C6-C8-N9-H39 60°; C12-C13-N14-H47 -178°; C12-C13-O15-C16 66°, 3.82
- 5: C1-N2-C3-C4 180°; N2-C3-C4-C5 -64°; C6-C8-N9-H39 178°; C12-C13-N14-H47 -178°; C12-C13-O15-C16 62°, 4.19